**Bond lengths and angles (calculated, gas phase, atoms numbered as in the SMILES, hydrogens last)**

NC(=O)[C@]1([C@H](O)[C@H]2CCCCCN2)[C@@H](NO)NC[C@@H]1NO:

bond,length (Å)
N1-C2,1.337
C2=O3,1.231
C2-C4,1.532
C4-C5,1.586
C5-O6,1.406
C5-C7,1.542
C7-C8,1.537
C8-C9,1.529
C9-C10,1.527
C10-C11,1.523
C11-C12,1.524
C12-N13,1.469
C4-C14,1.563
C14-N15,1.474
N15-O16,1.437
C14-N17,1.458
N17-C18,1.471
C18-C19,1.528
C19-N20,1.464
N20-O21,1.441
C19-C4,1.543
N13-C7,1.469

angle,value (degrees)
N1-C2-O3,122.2
N1-C2-C4,116.6
O3-C2-C4,121.2
C2-C4-C5,108.0
C2-C4-C14,108.7
C2-C4-C19,115.4
C5-C4-C14,112.6
C5-C4-C19,112.1
C14-C4-C19,100.0
C4-C5-O6,111.9
C4-C5-C7,117.0
O6-C5-C7,103.9
C5-C7-C8,108.9
C5-C7-N13,113.2

NC(=O)[C@]1(/C=C/[C@H]2CC[C@H]3CCC[C@@H]3C2)CO1:

bond,length (Å)
N1-C2,1.352
C2=O3,1.216
C2-C4,1.512
C4-C5,1.482
C5=C6,1.332
C6-C7,1.505
C7-C8,1.534
C8-C9,1.533
C9-C10,1.517
C10-C11,1.526
C11-C12,1.550
C12-C13,1.548
C13-C14,1.524
C14-C15,1.516
C4-C16,1.473
C16-O17,1.431
O17-C4,1.430
C15-C7,1.541
C14-C10,1.525

angle,value (degrees)
N1-C2-O3,124.6
N1-C2-C4,114.2
O3-C2-C4,121.2
C2-C4-C5,115.1
C2-C4-C16,116.8
C2-C4-O17,115.0
C5-C4-C16,121.6
C5-C4-O17,117.5
C16-C4-O17,59.1
C4-C5-C6,122.7
C5-C6-C7,126.8
C6-C7-C8,114.5
C6-C7-C15,109.9
C8-C7-C15,110.9

NC(=O)[C@]1(/C=C/[C@H]2CC[C@@H]3CCC[C@@H]3C2)CO1:

bond,length (Å)
N1-C2,1.352
C2=O3,1.215
C2-C4,1.511
C4-C5,1.481
C5=C6,1.333
C6-C7,1.499
C7-C8,1.523
C8-C9,1.524
C9-C10,1.527
C10-C11,1.528
C11-C12,1.543
C12-C13,1.547
C13-C14,1.538
C14-C15,1.525
C4-C16,1.473
C16-O17,1.431
O17-C4,1.430
C15-C7,1.534
C14-C10,1.534

angle,value (degrees)
N1-C2-O3,124.6
N1-C2-C4,114.2
O3-C2-C4,121.2
C2-C4-C5,115.3
C2-C4-C16,116.7
C2-C4-O17,115.0
C5-C4-C16,121.4
C5-C4-O17,117.4
C16-C4-O17,59.0
C4-C5-C6,122.7
C5-C6-C7,125.8
C6-C7-C8,114.5
C6-C7-C15,109.5
C8-C7-C15,110.0